## Calculated electron affinities of radicals (isolated molecules, 298.15 K, from a machine-learned potential, ±0.5 kcal/mol)

{"radical": "COCC=N[CH]C#N", "anion": "COCC=N[CH-]C#N", "electron_affinity_kcal_per_mol": 47.7}
{"radical": "COCC=N[CH]C(C)=O", "anion": "COCC=N[CH-]C(C)=O", "electron_affinity_kcal_per_mol": 48.0}
{"radical": "[CH2]C(=O)CN=CCOC", "anion": "[CH2-]C(=O)CN=CCOC", "electron_affinity_kcal_per_mol": 50.9}